# Proton affinity by substituent, computed (gas phase, 298.15 K, machine-learned potential, ±0.5 kcal/mol)

| substituent | molecule | product | proton affinity (kcal/mol) |
| --- | --- | --- | --- |
| cyano | CN(CBr)C(=O)CC#N | CN(CBr)C(=[OH+])CC#N | 200.1 |
| fluoro | CN(CBr)C(=O)CF | CN(CBr)C(=[OH+])CF | 206.5 |
| bromo | CN(CBr)C(=O)CBr | CN(CBr)C(=[OH+])CBr | 207.8 |
| methylsulfonyl | CN(CBr)C(=O)CS(C)(=O)=O | CN(CBr)C(=[OH+])CS(C)(=O)=O | 207.9 |
| 4-cyanophenyl | CN(CBr)C(=O)Cc1ccc(C#N)cc1 | CN(CBr)C(=[OH+])Cc1ccc(C#N)cc1 | 209.2 |
| hydroxy | CN(CBr)C(=O)CO | CN(CBr)C(=[OH+])CO | 210.4 |
| ethynyl | C#CCC(=O)N(C)CBr | C#CCC(=[OH+])N(C)CBr | 210.6 |
| mercapto | CN(CBr)C(=O)CS | CN(CBr)C(=[OH+])CS | 210.9 |
| methyl | CCC(=O)N(C)CBr | CCC(=[OH+])N(C)CBr | 211.4 |
| ethyl | CCCC(=O)N(C)CBr | CCCC(=[OH+])N(C)CBr | 212.5 |
| formyl | CN(CBr)C(=O)CC=O | CN(CBr)C(=[OH+])CC=O | 213.3 |
| vinyl | C=CCC(=O)N(C)CBr | C=CCC(=[OH+])N(C)CBr | 213.5 |
| tert-butyl | CN(CBr)C(=O)CC(C)(C)C | CN(CBr)C(=[OH+])CC(C)(C)C | 214.4 |
| dihydroxyboryl | CN(CBr)C(=O)CB(O)O | CN(CBr)C(=[OH+])CB(O)O | 214.6 |
| carboxy | CN(CBr)C(=O)CC(=O)O | CN(CBr)C(=[OH+])CC(=O)O | 214.9 |
| benzyl | CN(CBr)C(=O)CCc1ccccc1 | CN(CBr)C(=[OH+])CCc1ccccc1 | 216.4 |
| cyclopropyl | CN(CBr)C(=O)CC1CC1 | CN(CBr)C(=[OH+])CC1CC1 | 216.5 |
| trimethylsilyl | CN(CBr)C(=O)C[Si](C)(C)C | CN(CBr)C(=[OH+])C[Si](C)(C)C | 217.2 |
| carboxymethyl | CN(CBr)C(=O)CCC(=O)O | CN(CBr)C(=[OH+])CCC(=O)O | 217.6 |
| acetamido | CC(=O)NCC(=O)N(C)CBr | CC(=O)NCC(=[OH+])N(C)CBr | 219.9 |